**Proton affinities, computed (isolated molecules, 298.15 K, from a machine-learned potential, ±0.02 eV)**

CN=C(Cc1ccc([N+](=O)[O-])cc1)OC

ion formed	atom	proton affinity (eV)
C[NH+]=C(Cc1ccc([N+](=O)[O-])cc1)OC	N	9.897

COCNC(=O)NCC(C)(C)C

ion formed	atom	proton affinity (eV)
COCNC(=[OH+])NCC(C)(C)C	O	9.680

CC=Cc1ccc(C#N)cc1

ion formed	atom	proton affinity (eV)
CC=Cc1ccc(C#[NH+])cc1	N	8.632